Heats of reaction (computed, gas phase, 298.15 K, from a machine-learned potential, ±0.03 eV)

| reaction | type | heat of reaction (eV) |
| --- | --- | --- |
| O=CC=CC(O)c1ccncc1 + NO ⇌ ON=CC=CC(O)c1ccncc1 + O | oxime formation | -0.626 |
| O=CC=CC(O)c1ccncc1 + O[N+](=O)[O-] ⇌ O=CC=CC(O)c1ccncc1[N+](=O)[O-] + O | nitration of the aromatic ring with nitric acid | -1.137 |
| O=CC=CC(O)c1ccncc1 + ClCl ⇌ O=CC=CC(O)(Cl)c1ccncc1 + Cl | chlorination of a saturated carbon | -1.350 |
| O=CC=CC(O)c1ccncc1 ⇌ O=CC=CC(=O)c1ccncc1 + [H][H] | loss of hydrogen from the alcohol | 0.665 |
| C#CC(O)CC(=O)CBr + N ⇌ C#CC(O)CC(=O)CN + Br | exchange of bromine for amino | 0.077 |
| C#CC(O)CC(=O)CBr + CN ⇌ C#CC(O)CC(CBr)=NC + O | imine formation with methylamine | -0.116 |
| C#CC(O)CC(=O)CBr + [H][H] ⇌ C#CC(O)CC(O)CBr | hydrogenation of the C=O bond | -0.771 |
| C#CC(O)CC(=O)CBr + Cl ⇌ C#CC(O)CC(=O)CCl + Br | exchange of bromine for chlorine | 0.116 |
| C#CC(O)CC(=O)CC#N ⇌ C#CC=CC(=O)CC#N + O | loss of water | 0.273 |
| C#CC(O)CC(=O)CC#N + C ⇌ C#CC(O)CC(=O)CC + C#N | exchange of groups with methane | 0.237 |
| C#CC(O)CC(=O)CC#N + O ⇌ C#CC(O)CC(=O)CC(N)=O | addition of water to the C≡N bond | -0.930 |
| C#CC(O)CC(=O)CC#N + ClCl ⇌ C#CC(O)C(Cl)C(=O)CC#N + Cl | chlorination of a saturated carbon | -1.097 |